Conformers, computed (gas phase, atoms numbered as in the SMILES, hydrogens last, from a machine-learned potential, ±0.1 kcal/mol)

C[C@@H](c1ccccc1)[C@H]1C[C@H](S)CO1:

| conformer | shape | relative energy (kcal/mol) |
| --- | --- | --- |
| 1 | C1-C2-C3-C4 -132°; C1-C2-C9-C10 -179°; C10-C11-S12-H28 -58° | 0.00 |
| 2 | C1-C2-C3-C4 53°; C1-C2-C9-C10 177°; C10-C11-S12-H28 -67° | 0.44 |
| 3 | C1-C2-C3-C4 50°; C1-C2-C9-C10 -179°; C10-C11-S12-H28 76° | 0.59 |
| 4 | C1-C2-C3-C4 54°; C1-C2-C9-C10 179°; C10-C11-S12-H28 64° | 1.16 |
| 5 | C1-C2-C3-C4 55°; C1-C2-C9-C10 179°; C10-C11-S12-H28 -169° | 1.29 |

C[C@@H](c1ccccc1)C1C[C@@H]2CCCC[C@H]2C1:

| conformer | shape | relative energy (kcal/mol) |
| --- | --- | --- |
| 1 | C1-C2-C3-C4 63°; C1-C2-C9-C10 -176°; C10 on C11 equatorial; C17 on C16 equatorial | 0.00 |
| 2 | C1-C2-C3-C4 -143°; C1-C2-C9-C10 -63°; C10 on C11 equatorial; C17 on C16 equatorial | 0.47 |
| 3 | C1-C2-C3-C4 28°; C1-C2-C9-C10 66°; C10 on C11 equatorial; C17 on C16 equatorial | 1.25 |
| 4 | C1-C2-C3-C4 63°; C1-C2-C9-C10 -177° | 5.82 |
| 5 | C1-C2-C3-C4 38°; C1-C2-C9-C10 -64° | 6.43 |

C[C@@H](c1ccccc1)[C@@H]1C[C@H]2CNC[C@]3(P(C)C)NCC[C@]23C1:

| conformer | shape | relative energy (kcal/mol) |
| --- | --- | --- |
| 1 | C1-C2-C3-C4 28°; C1-C2-C9-C10 63°; C14-C15-P16-C17 -158°; C10 on C11 equatorial; P16 on C15 equatorial; N19 on C15 axial; C21 on C22 equatorial; C23 on C22 axial | 0.00 |
| 2 | C1-C2-C3-C4 -117°; C1-C2-C9-C10 -176°; C14-C15-P16-C17 -163°; C10 on C11 equatorial; P16 on C15 equatorial; N19 on C15 axial; C21 on C22 equatorial; C23 on C22 axial | 2.78 |
| 3 | C1-C2-C3-C4 -113°; C1-C2-C9-C10 178°; C14-C15-P16-C17 -53° | 3.77 |
| 4 | C1-C2-C3-C4 40°; C1-C2-C9-C10 -62°; C14-C15-P16-C17 -71° | 4.73 |
| 5 | C1-C2-C3-C4 -140°; C1-C2-C9-C10 -62°; C14-C15-P16-C17 -166° | 4.85 |

C[C@@H](c1ccccc1)[C@H]1C[C@@H]2CNC[C@@]3(P(C)C)NCC[C@@]23C1:

| conformer | shape | relative energy (kcal/mol) |
| --- | --- | --- |
| 1 | C1-C2-C3-C4 65°; C1-C2-C9-C10 61°; C14-C15-P16-C17 -35°; C10 on C11 equatorial; P16 on C15 equatorial; N19 on C15 axial; C21 on C22 equatorial; C23 on C22 axial | 0.00 |
| 2 | C1-C2-C3-C4 37°; C1-C2-C9-C10 168°; C14-C15-P16-C17 59°; C10 on C11 equatorial; P16 on C15 equatorial; N19 on C15 axial; C21 on C22 equatorial; C23 on C22 axial | 0.32 |
| 3 | C1-C2-C3-C4 -143°; C1-C2-C9-C10 169°; C14-C15-P16-C17 -32°; C10 on C11 equatorial; P16 on C15 equatorial; N19 on C15 axial; C21 on C22 equatorial; C23 on C22 axial | 0.39 |
| 4 | C1-C2-C3-C4 37°; C1-C2-C9-C10 169°; C14-C15-P16-C17 62°; C10 on C11 equatorial; P16 on C15 equatorial; N19 on C15 axial; C21 on C22 equatorial; C23 on C22 axial | 0.94 |
| 5 | C1-C2-C3-C4 110°; C1-C2-C9-C10 -47°; C14-C15-P16-C17 57°; C10 on C11 equatorial; P16 on C15 equatorial; N19 on C15 axial; C21 on C22 equatorial; C23 on C22 axial | 2.68 |